Calculated positions (Å), relaxed positions (Å), forces (eV/Å, ±0.009) and work on the way back, half of force times distance (eV), distorted molecules. Atoms in the order of the SMILES, hydrogens last

# CNC(=O)CP(=O)(O)O

atom x y z x0 y0 z0 Fx Fy Fz work
C1 1.348 2.339 -0.593 1.556 2.279 -0.564 9.671 -6.435 -5.989 1.112
N2 0.678 1.119 -0.792 0.752 1.132 -0.939 -0.645 14.192 -9.892 0.795
C3 0.733 0.132 -0.242 0.619 0.069 -0.131 3.915 -11.796 16.742 1.078
O4 1.373 0.142 1.067 1.202 -0.007 0.950 -2.467 -1.049 -5.563 0.615
C5 -0.135 -0.909 -0.638 -0.269 -1.050 -0.631 -6.630 2.221 -0.739 0.285
P6 -1.351 -1.566 0.705 -1.356 -1.677 0.669 1.114 -5.646 -1.295 0.334
O7 -2.222 -2.792 0.422 -2.206 -2.798 0.295 2.347 3.121 0.228 -0.005
O8 -0.318 -1.754 1.891 -0.377 -1.951 1.860 -6.193 -4.676 1.045 0.627
O9 -2.152 -0.353 1.033 -2.170 -0.356 1.046 -2.966 3.260 0.841 0.027
H10 1.113 2.867 0.094 0.986 2.980 0.044 -4.337 6.873 7.907 0.466
H11 1.872 2.806 -1.475 1.902 2.780 -1.463 -1.637 -0.482 0.618 -0.015
H12 2.441 1.990 0.027 2.407 1.934 0.012 -2.733 0.478 -1.698 0.046
H13 0.245 0.970 -1.661 0.203 1.165 -1.777 -0.820 1.015 -1.540 0.206
H14 0.243 -1.752 -0.889 0.368 -1.884 -0.928 3.237 -5.491 -1.771 0.599
H15 -0.784 -0.568 -1.604 -0.876 -0.757 -1.485 1.226 -0.851 2.265 0.159
H16 0.314 -1.230 1.611 0.354 -1.293 1.836 6.775 4.907 -1.137 -0.147
H17 -3.063 -0.625 1.223 -3.095 -0.564 1.205 0.145 0.361 -0.018 0.009

Sum of the work: 6.190 eV. Energy above the relaxed shape: 6.584 eV

# ClCCSCc1ccccc1

atom x y z x0 y0 z0 Fx Fy Fz work
Cl1 0.845 -0.375 -3.432 0.778 -0.393 -3.498 -0.915 0.441 -0.294 0.036
C2 1.199 0.062 -1.721 1.348 -0.030 -1.838 8.469 -5.010 -5.476 1.182
C3 1.729 -1.253 -1.127 1.739 -1.317 -1.142 -6.550 1.241 2.118 -0.088
S4 2.305 -0.838 0.398 2.354 -1.030 0.534 2.229 0.099 4.570 0.356
C5 0.809 -0.989 1.530 0.814 -1.178 1.490 6.717 -11.611 3.403 1.046
C6 -0.154 -0.283 1.074 -0.240 -0.189 1.095 -8.831 8.036 -2.886 0.727
C7 0.127 1.063 1.350 -0.087 1.166 1.395 -10.272 1.636 -5.527 1.059
C8 -0.932 2.125 0.894 -1.029 2.093 0.973 4.158 -2.386 2.132 -0.079
C9 -1.953 1.567 0.199 -2.137 1.678 0.236 -3.435 12.339 0.462 1.009
C10 -2.276 0.370 0.046 -2.302 0.332 -0.059 -4.301 -8.720 -4.637 0.465
C11 -1.427 -0.634 0.358 -1.359 -0.597 0.373 4.262 0.361 1.909 0.166
H12 0.613 0.660 -1.292 0.537 0.480 -1.331 -5.394 3.910 3.465 -0.214
H13 2.182 0.632 -1.871 2.198 0.638 -1.932 -1.375 -0.380 0.371 -0.023
H14 2.343 -1.789 -1.680 2.544 -1.804 -1.690 3.352 -1.611 -2.760 0.363
H15 0.943 -2.034 -0.896 0.899 -2.009 -1.103 0.124 0.951 -0.624 0.074
H16 1.010 -1.268 2.638 1.130 -1.023 2.522 0.562 2.366 -1.257 0.396
H17 0.425 -2.081 1.553 0.445 -2.198 1.399 0.779 0.417 -1.360 0.088
H18 0.804 1.390 1.920 0.785 1.491 1.948 5.609 1.997 4.115 0.105
H19 -0.867 3.194 1.227 -0.899 3.138 1.212 -0.014 -1.276 -0.721 0.041
H20 -2.897 2.398 -0.105 -2.866 2.402 -0.102 2.888 -2.184 0.648 0.041
H21 -3.203 0.072 -0.700 -3.161 0.001 -0.626 2.252 0.812 2.269 0.102
H22 -1.505 -1.574 -0.102 -1.492 -1.646 0.140 -0.313 -1.430 0.080 0.059

Sum of the work: 6.911 eV. Energy above the relaxed shape: 6.956 eV

# CS(=O)(=O)[C@H]1CCC=C1C#N

atom x y z x0 y0 z0 Fx Fy Fz work
C1 0.940 2.133 1.206 0.901 2.163 1.147 -5.440 3.956 -5.544 0.329
S2 -0.556 1.145 0.888 -0.537 1.164 0.939 3.008 0.881 3.714 0.132
O3 -1.222 1.633 -0.251 -1.253 1.625 -0.216 -1.069 0.189 -1.192 -0.005
O4 -1.104 1.091 2.217 -1.204 1.075 2.205 -1.251 -0.149 -0.383 0.066
C5 0.107 -0.474 0.631 0.082 -0.489 0.568 -2.346 -0.526 -3.497 0.143
C6 -1.145 -1.399 0.290 -1.136 -1.393 0.292 -0.813 0.249 0.283 -0.003
C7 -1.348 -1.511 -1.256 -1.278 -1.428 -1.240 5.353 9.674 3.950 0.620
C8 0.091 -1.132 -1.711 0.087 -1.047 -1.722 0.045 1.255 -0.584 0.056
C9 0.787 -0.506 -0.717 0.841 -0.547 -0.732 1.836 -1.267 -0.645 0.080
C10 2.219 -0.132 -0.847 2.182 -0.085 -0.868 -7.950 -1.996 0.482 0.095
N11 3.261 0.226 -0.972 3.272 0.305 -0.926 6.247 1.966 -0.605 0.098
H12 1.452 2.201 0.277 1.453 2.223 0.213 0.817 0.043 -0.620 0.021
H13 1.449 1.775 1.925 1.511 1.749 1.944 3.518 -2.601 5.143 0.192
H14 0.531 3.187 1.415 0.524 3.143 1.431 0.563 -1.661 -0.070 0.034
H15 0.674 -0.770 1.461 0.662 -0.791 1.439 0.685 -0.310 1.131 -0.013
H16 -0.935 -2.377 0.656 -0.905 -2.389 0.667 0.329 -0.746 0.401 0.012
H17 -2.066 -1.080 0.814 -2.030 -1.042 0.801 0.527 0.044 -0.249 0.012
H18 -1.601 -2.326 -1.582 -1.585 -2.406 -1.606 -2.944 -8.743 -3.166 0.364
H19 -1.952 -0.695 -1.602 -2.006 -0.696 -1.593 -0.671 0.190 -0.259 0.017
H20 0.437 -1.080 -2.798 0.418 -1.137 -2.746 -0.444 -0.448 1.711 0.061

Sum of the work: 2.312 eV. Energy above the relaxed shape: 2.116 eV

# OC/C=C/C=N\OC(F)(F)F

atom x y z x0 y0 z0 Fx Fy Fz work
O1 1.850 0.295 2.292 1.868 0.387 2.437 -2.332 1.558 5.308 0.436
C2 1.963 -1.008 2.187 1.968 -0.960 2.037 2.602 -2.261 -7.737 0.533
C3 1.076 -1.284 0.754 1.140 -1.308 0.841 2.190 -2.953 3.038 0.238
C4 0.328 -0.336 0.179 0.304 -0.464 0.226 0.481 -7.889 -2.474 0.441
C5 -0.426 -0.837 -0.960 -0.452 -0.893 -0.935 -0.614 -0.005 -1.391 -0.009
N6 -1.241 -0.121 -1.702 -1.291 -0.220 -1.630 1.352 -6.681 -1.333 0.249
O7 -1.456 1.014 -1.158 -1.410 1.096 -1.102 1.808 3.847 6.390 0.378
C8 -2.186 1.820 -1.754 -2.309 1.785 -1.854 -6.135 -1.301 -7.254 0.763
F9 -3.663 1.260 -1.876 -3.512 1.233 -1.842 3.406 0.993 0.395 0.250
F10 -1.778 1.772 -3.111 -1.928 1.902 -3.119 -1.056 1.498 1.996 0.169
F11 -2.424 2.985 -1.306 -2.387 2.993 -1.320 1.321 0.517 0.656 0.022
H12 2.282 0.855 1.735 2.278 0.936 1.765 2.040 1.382 -2.466 0.015
H13 1.633 -1.641 2.955 1.634 -1.554 2.889 -0.656 -0.154 1.327 -0.051
H14 3.139 -1.357 1.860 3.008 -1.244 1.846 -3.001 0.649 1.082 0.226
H15 1.174 -2.426 0.415 1.248 -2.323 0.471 -0.615 2.773 0.243 0.127
H16 0.167 0.567 0.413 0.170 0.544 0.590 -0.609 6.490 2.327 0.130
H17 -0.300 -1.921 -1.236 -0.328 -1.905 -1.299 -0.181 1.537 -0.108 0.018

Sum of the work: 3.934 eV. Energy above the relaxed shape: 4.174 eV